Calculated conformers (gas phase, atoms numbered as in the SMILES, hydrogens last, machine-learned potential, ±0.4 kJ/mol)

CO[C@H](O)C(=O)OCO:

conformer: shape | energy above the lowest (kJ/mol)
1: C1-O2-C3-O4 -67°; O2-C3-O4-H14 -83°; O2-C3-C5-O6 99°; C3-C5-O7-C8 176°; C5-O7-C8-O9 68°; hydrogen bond O4-H···O6 2.20 Å; hydrogen bond O9-H···O6 2.23 Å | 0.0
2: C1-O2-C3-O4 -68°; O2-C3-O4-H14 -81°; O2-C3-C5-O6 97°; C3-C5-O7-C8 178°; C5-O7-C8-O9 -67°; hydrogen bond O4-H···O6 2.20 Å; hydrogen bond O9-H···O6 2.24 Å | 1.2
3: C1-O2-C3-O4 -67°; O2-C3-O4-H14 -84°; O2-C3-C5-O6 101°; C3-C5-O7-C8 177°; C5-O7-C8-O9 -173°; hydrogen bond O4-H···O6 2.18 Å | 14.4
4: C1-O2-C3-O4 -69°; O2-C3-O4-H14 -69°; O2-C3-C5-O6 -101°; C3-C5-O7-C8 -178°; C5-O7-C8-O9 -180° | 19.4

CO[C@H](O)C(=O)OCOC(C)=O:

1: C1-O2-C3-O4 -67°; O2-C3-O4-H17 -84°; O2-C3-C5-O6 100°; C3-C5-O7-C8 178°; C5-O7-C8-O9 82°; hydrogen bond O4-H···O6 2.20 Å | 0.0
2: C1-O2-C3-O4 -67°; O2-C3-O4-H17 -85°; O2-C3-C5-O6 102°; C3-C5-O7-C8 179°; C5-O7-C8-O9 180°; hydrogen bond O4-H···O6 2.18 Å | 2.9
3: C1-O2-C3-O4 -70°; O2-C3-O4-H17 -67°; O2-C3-C5-O6 -97°; C3-C5-O7-C8 -173°; C5-O7-C8-O9 81° | 4.8
4: C1-O2-C3-O4 61°; O2-C3-O4-H17 -110°; O2-C3-C5-O6 115°; C3-C5-O7-C8 179°; C5-O7-C8-O9 80°; hydrogen bond O4-H···O6 2.07 Å | 9.7
5: C1-O2-C3-O4 -68°; O2-C3-O4-H17 -84°; O2-C3-C5-O6 100°; C3-C5-O7-C8 176°; C5-O7-C8-O9 -178°; hydrogen bond O4-H···O6 2.20 Å | 10.4

CO[C@H](O)C(=O)OCS:

1: C1-O2-C3-O4 -67°; O2-C3-O4-H14 -84°; O2-C3-C5-O6 100°; C3-C5-O7-C8 178°; C5-O7-C8-S9 78°; hydrogen bond O4-H···O6 2.20 Å | 0.0
2: C1-O2-C3-O4 62°; O2-C3-O4-H14 -109°; O2-C3-C5-O6 114°; C3-C5-O7-C8 177°; C5-O7-C8-S9 -76°; hydrogen bond O4-H···O6 2.07 Å | 4.2
3: C1-O2-C3-O4 -70°; O2-C3-O4-H14 -69°; O2-C3-C5-O6 -102°; C3-C5-O7-C8 -179°; C5-O7-C8-S9 -78° | 6.2
4: C1-O2-C3-O4 -69°; O2-C3-O4-H14 -67°; O2-C3-C5-O6 -97°; C3-C5-O7-C8 -178°; C5-O7-C8-S9 78° | 7.3

CO[C@H](O)C(=O)OCSC:

1: C1-O2-C3-O4 -66°; O2-C3-O4-H15 -86°; O2-C3-C5-O6 102°; C3-C5-O7-C8 175°; C5-O7-C8-S9 -171°; hydrogen bond O4-H···O6 2.17 Å | 0.0
2: C1-O2-C3-O4 60°; O2-C3-O4-H15 -109°; O2-C3-C5-O6 113°; C3-C5-O7-C8 176°; C5-O7-C8-S9 -177°; hydrogen bond O4-H···O6 2.06 Å | 5.4
3: C1-O2-C3-O4 -70°; O2-C3-O4-H15 -70°; O2-C3-C5-O6 -101°; C3-C5-O7-C8 -179°; C5-O7-C8-S9 178° | 6.1
4: C1-O2-C3-O4 -69°; O2-C3-O4-H15 -67°; O2-C3-C5-O6 -95°; C3-C5-O7-C8 -179°; C5-O7-C8-S9 -168° | 7.6
5: C1-O2-C3-O4 -158°; O2-C3-O4-H15 -74°; O2-C3-C5-O6 -91°; C3-C5-O7-C8 -175°; C5-O7-C8-S9 -179° | 14.3

COCOC(=O)[C@H](O)C=O:

1: C1-O2-C3-O4 68°; O2-C3-O4-C5 82°; C3-O4-C5-O6 12°; O4-C5-C7-O8 -167°; C5-C7-O8-H17 -11°; hydrogen bond O8-H···O6 2.07 Å | 0.0
2: C1-O2-C3-O4 -70°; O2-C3-O4-C5 -85°; C3-O4-C5-O6 -3°; O4-C5-C7-O8 -177°; C5-C7-O8-H17 -1°; hydrogen bond O8-H···O6 2.03 Å | 3.6
3: C1-O2-C3-O4 -69°; O2-C3-O4-C5 174°; C3-O4-C5-O6 5°; O4-C5-C7-O8 -169°; C5-C7-O8-H17 -9°; hydrogen bond O8-H···O6 2.06 Å | 3.6
4: C1-O2-C3-O4 70°; O2-C3-O4-C5 177°; C3-O4-C5-O6 0°; O4-C5-C7-O8 -176°; C5-C7-O8-H17 -3°; hydrogen bond O8-H···O6 2.03 Å | 6.2